# Reaction enthalpies from bond strengths (computed, gas phase, 298.15 K, bond dissociation enthalpies in kcal/mol, ±0.6 kcal/mol)

NCC=Cc1cccc(C(=O)O)c1 + hydrogen ([H][H]) → ammonia (N) + CC=Cc1cccc(C(=O)O)c1; broken N-C in NCC=Cc1cccc(C(=O)O)c1 66.7, H-H in hydrogen ([H][H]) 104.1; formed N-H in ammonia (N) 107.2, C-H in CC=Cc1cccc(C(=O)O)c1 83.1; ΔH 170.8 - 190.3 = -19.5 kcal/mol